**Conformers, calculated (gas phase, atoms numbered as in the SMILES, hydrogens last, machine-learned potential, ±0.004 eV)**

C=C[C@@H]1C(=O)NC(=O)[C@@H]1C(N)=O

conformer: shape | relative energy (eV)
- 1: C1-C2-C3-C4 -1°; C7-C9-C10-N11 15°; C9-C10-N11-H19 176°; hydrogen bond N11-H···O8 2.00 Å | 0.000
- 2: C1-C2-C3-C4 -117°; C7-C9-C10-N11 7°; C9-C10-N11-H19 11°; hydrogen bond N11-H···O8 2.02 Å | 0.046
- 3: C1-C2-C3-C4 -102°; C7-C9-C10-N11 14°; C9-C10-N11-H19 5°; hydrogen bond N11-H···O8 2.01 Å | 0.047
- 4: C1-C2-C3-C4 93°; C7-C9-C10-N11 15°; C9-C10-N11-H19 2°; hydrogen bond N11-H···O8 2.01 Å | 0.065
- 5: C1-C2-C3-C4 -124°; C7-C9-C10-N11 100°; C9-C10-N11-H19 -15° | 0.087

C=C[C@@H]1C(=O)NC(=O)[C@H]1C(N)=O

- 1: C1-C2-C3-C4 142°; C7-C9-C10-N11 -48°; C9-C10-N11-H19 20°; hydrogen bond N11-H···O8 2.09 Å | 0.000
- 2: C1-C2-C3-C4 -1°; C7-C9-C10-N11 -45°; C9-C10-N11-H19 176°; hydrogen bond N11-H···O8 2.08 Å | 0.021
- 3: C1-C2-C3-C4 -126°; C7-C9-C10-N11 -51°; C9-C10-N11-H19 174°; hydrogen bond N11-H···O8 2.11 Å | 0.021

CC(=O)C[C@@H](C)N(N)C#Cc1cc(C)cc([C@@H](O)C(F)(F)F)c1

- 1: C1-C2-C4-C5 -169°; C2-C4-C5-C6 72°; C4-C5-N7-N8 64°; C5-N7-N8-H33 -152°; C15-C16-C17-O18 152° | 0.000
- 2: C1-C2-C4-C5 115°; C2-C4-C5-C6 175°; C4-C5-N7-N8 165°; C5-N7-N8-H33 -140°; C15-C16-C17-O18 -37° | 0.003
- 3: C1-C2-C4-C5 148°; C2-C4-C5-C6 159°; C4-C5-N7-N8 45°; C5-N7-N8-H33 -159°; C15-C16-C17-O18 122° | 0.024
- 4: C1-C2-C4-C5 -47°; C2-C4-C5-C6 -178°; C4-C5-N7-N8 167°; C5-N7-N8-H33 97°; C15-C16-C17-O18 146° | 0.053
- 5: C1-C2-C4-C5 -80°; C2-C4-C5-C6 -52°; C4-C5-N7-N8 60°; C5-N7-N8-H33 -149°; C15-C16-C17-O18 152° | 0.056